## Deprotonation enthalpies of CC(=O)c1cccc(S(=O)(=O)NC[N+](=O)[O-])c1 (calculated, gas phase, 298.15 K, from a machine-learned potential, ±0.6 kcal/mol)

ion formed: atom; deprotonation enthalpy (kcal/mol)
CC(=O)c1cccc(S(=O)(=O)[N-]C[N+](=O)[O-])c1: N; 323.7
CC(=O)c1cccc(S(=O)(=O)N[CH-][N+](=O)[O-])c1: C; 334.4
[CH2-]C(=O)c1cccc(S(=O)(=O)NC[N+](=O)[O-])c1: C; 351.7